Reaction enthalpies from bond strengths, calculated (isolated molecules, 298.15 K, bond dissociation enthalpies in kJ/mol, ±2 kJ/mol)

CC(C)(C)CC=CS + chloromethane (CCl) -> CC=CS + CC(C)(C)CCl
Broken: C-C in CC(C)(C)CC=CS 427.1, C-Cl in chloromethane (CCl) 349.7
Formed: C-C in CC=CS 423.8, C-Cl in CC(C)(C)CCl 360.1
ΔH = 776.8 - 783.9 = -7.1 kJ/mol

CC(=O)CNC(=O)c1cccc(C)c1 + hydrogen ([H][H]) -> CC(=O)CN + Cc1cccc(C=O)c1
Broken: N-C in CC(=O)CNC(=O)c1cccc(C)c1 407.7, H-H in hydrogen ([H][H]) 435.4
Formed: N-H in CC(=O)CN 419.7, C-H in Cc1cccc(C=O)c1 379.9
ΔH = 843.1 - 799.6 = 43.5 kJ/mol

NC(CC1CC1)CC(F)(F)F + bromine (BrBr) -> BrCC1CC1 + NC(Br)CC(F)(F)F
Broken: C-C in NC(CC1CC1)CC(F)(F)F 333.4, Br-Br in bromine (BrBr) 192.5
Formed: C-Br in BrCC1CC1 287.7, C-Br in NC(Br)CC(F)(F)F 273.7
ΔH = 525.9 - 561.4 = -35.5 kJ/mol

CC#CC(O)(C#N)Cc1ccc(OC)cc1 + chlorine (ClCl) -> COc1ccc(CC(O)(Cl)C#N)cc1 + CC#CCl
Broken: C-C in CC#CC(O)(C#N)Cc1ccc(OC)cc1 451.7, Cl-Cl in chlorine (ClCl) 242.0
Formed: C-Cl in COc1ccc(CC(O)(Cl)C#N)cc1 293.9, C-Cl in CC#CCl 458.8
ΔH = 693.7 - 752.7 = -59.0 kJ/mol

CC(=O)OC(Br)C[N+](=O)[O-] + ammonia (N) -> CC(=O)OC(N)C[N+](=O)[O-] + hydrogen bromide (Br)
Broken: C-Br in CC(=O)OC(Br)C[N+](=O)[O-] 278.8, N-H in ammonia (N) 448.6
Formed: C-N in CC(=O)OC(N)C[N+](=O)[O-] 379.3, Br-H in hydrogen bromide (Br) 364.7
ΔH = 727.4 - 744.0 = -16.6 kJ/mol